**Calculated reaction enthalpies from bond strengths (isolated molecules, 298.15 K, bond dissociation enthalpies in kJ/mol, machine-learned potential, ±2 kJ/mol)**

Cc1ccc(CO)[nH]1 + C (methane) -> Cc1ccc(C)[nH]1 + CO (methanol); broken C-C in Cc1ccc(CO)[nH]1 452.3, C-H in C (methane) 438.0; formed C-C in Cc1ccc(C)[nH]1 463.4, C-H in CO (methanol) 401.6; ΔH 890.3 - 865.0 = 25.3 kJ/mol

C[Si](C)(C)C1C=C1 + Cl (hydrogen chloride) -> C[Si](C)(CCl)C1C=C1 + [H][H] (hydrogen); broken C-H in C[Si](C)(C)C1C=C1 423.3, Cl-H in Cl (hydrogen chloride) 431.1; formed C-Cl in C[Si](C)(CCl)C1C=C1 342.9, H-H in [H][H] (hydrogen) 435.4; ΔH 854.4 - 778.3 = 76.1 kJ/mol

CCC1CCCC(N)N1 + OO (hydrogen peroxide) -> CO (methanol) + NC1CCCC(CO)N1; broken C-C in CCC1CCCC(N)N1 375.9, O-O in OO (hydrogen peroxide) 209.5; formed C-O in CO (methanol) 384.1, C-O in NC1CCCC(CO)N1 401.7; ΔH 585.4 - 785.8 = -200.4 kJ/mol